Calculated torsional energies (gas phase, the rest relaxed at each angle, atoms numbered as in the SMILES, hydrogens last, ±0.1 kcal/mol):

**Cc1ccc(-c2cnc[nH]2)cc1**

| C4-C5-C6-C7 angle (degrees) | torsional energy (kcal/mol) |
| --- | --- |
| 0 | 0.2 |
| 30 | 0.0 |
| 60 | 1.1 |
| 90 | 2.4 |
| 120 | 1.1 |
| 150 | 0.0 |
| 180 | 0.2 |
| 210 | 0.0 |
| 240 | 1.1 |
| 270 | 2.4 |
| 300 | 1.1 |
| 330 | 0.0 |

**NC(=O)[C@@H]1COC(=O)C1**

| N1-C2-C4-C5 angle (degrees) | torsional energy (kcal/mol) |
| --- | --- |
| 0 | 1.2 |
| 30 | 0.0 |
| 60 | 0.4 |
| 90 | 0.8 |
| 120 | 1.0 |
| 150 | 1.3 |
| 180 | 0.9 |
| 210 | 1.1 |
| 240 | 1.3 |
| 270 | 0.9 |
| 300 | 1.1 |
| 330 | 2.1 |

**C[C@@H](C=O)CC#N**

| C1-C2-C3-O4 angle (degrees) | torsional energy (kcal/mol) |
| --- | --- |
| 0 | 1.6 |
| 30 | 2.2 |
| 60 | 2.4 |
| 90 | 1.0 |
| 120 | 0.0 |
| 150 | 0.7 |
| 180 | 2.0 |
| 210 | 2.3 |
| 240 | 2.1 |
| 270 | 2.4 |
| 300 | 2.8 |
| 330 | 2.2 |